Computed conformers (gas phase, atoms numbered as in the SMILES, hydrogens last, ±0.4 kJ/mol)

**CC#C[C@@H]1C(=O)N[C@@H]1[Si](C)(C)C**

conformer  shape                relative energy (kJ/mol)
1          N7-C8-Si9-C10 -48°   0.0
2          N7-C8-Si9-C10 -171°  0.1

**CC#C[C@@H]1C(=O)N[C@H]1[Si](C)(C)C**

conformer  shape               relative energy (kJ/mol)
1          N7-C8-Si9-C10 173°  0.0
2          N7-C8-Si9-C10 52°   0.0